Reaction enthalpies from bond strengths, calculated (isolated molecules, 298.15 K, bond dissociation enthalpies in kcal/mol, ±0.5 kcal/mol):

CS(=O)(=O)c1ccno1 + N (ammonia) -> NS(=O)(=O)c1ccno1 + C (methane): ΔH -3.1 kcal/mol
  broken: S-C in CS(=O)(=O)c1ccno1 74.4, N-H in N (ammonia) 107.2
  formed: S-N in NS(=O)(=O)c1ccno1 80.0, C-H in C (methane) 104.7